A relaxed molecule, calculated positions (Å). Atoms in no particular order

atom  x (Å)   y (Å)   z (Å)
C1    0.955   -0.992  0.570
C2    0.617   0.292   0.533
C3    -0.526  0.861   -0.256
N4    -1.235  -0.128  -0.990
H5    0.404   -1.736  0.012
H6    1.794   -1.323  1.163
H7    1.177   1.027   1.097
C8    -1.795  -0.970  -1.578
H9    -0.161  1.608   -0.961
H10   -1.231  1.361   0.408

SMILES: [C-]#[N+]CC=C